**Isomers (computed, isolated molecules, 298.15 K)**

C15H19FN4O (±0.9 kcal/mol)

| isomer | ΔH relative to the lowest isomer listed (kcal/mol) |
| --- | --- |
| N#C[C@@H]1C[C@@H](F)C[C@@H]2[C@@H](CNc3ccnnc3)CO[C@H]2C1 | 0.0 |
| CC(C)(C)c1ccnn1[C@@H](/C=N\O)Nc1ccccc1F | 14.6 |

C9H17FO (±0.2 kcal/mol)

| isomer | ΔH relative to the lowest isomer listed (kcal/mol) |
| --- | --- |
| CCO[C@@H]1CCCCC[C@@H]1F | 0.6 |
| CCO[C@@H]1CCCCC[C@H]1F | 0.0 |

C9H8N2OS (±0.6 kcal/mol)

| isomer | ΔH relative to the lowest isomer listed (kcal/mol) |
| --- | --- |
| N#CCC(=O)SCc1ccncc1 | 22.9 |
| C#Cc1nc(SC)oc1[C@@H](C)C#N | 68.2 |
| N#Cc1ccc(C/C(S)=N/O)cc1 | 48.8 |
| CC(=O)c1nc2ccc(S)cc2[nH]1 | 0.0 |
| CC(=O)Sc1ccc2nc[nH]c2c1 | 2.4 |

C10H11NO (±0.5 kcal/mol)

| isomer | ΔH relative to the lowest isomer listed (kcal/mol) |
| --- | --- |
| C=Cc1ccnc(CO)c1C=C | 49.2 |
| NC(=O)c1cccc2c1CCC2 | 0.0 |
| NC(=O)[C@@H]1CCc2ccccc21 | 0.4 |
| C#Cc1cccc(CCO)c1N | 53.7 |

C6H5BrOS (±0.4 kcal/mol)

| isomer | ΔH relative to the lowest isomer listed (kcal/mol) |
| --- | --- |
| CC(=O)c1ccc(Br)s1 | 3.3 |
| O=C(Br)Cc1cccs1 | 0.0 |
| CC(=O)c1cscc1Br | 5.0 |
| Brc1ccc([C@@H]2CO2)s1 | 36.2 |
| Br[C@@H]1O[C@H]1c1cccs1 | 30.7 |

C2H8N2Si (±0.2 kcal/mol)

| isomer | ΔH relative to the lowest isomer listed (kcal/mol) |
| --- | --- |
| N=C(N)C[SiH3] | 0.0 |
| N=C([SiH3])CN | 18.3 |
| C/N=N/C[SiH3] | 36.4 |

C7H10O3S (±0.5 kcal/mol)

| isomer | ΔH relative to the lowest isomer listed (kcal/mol) |
| --- | --- |
| CC(=O)/C=C/C=C/S(C)(=O)=O | 34.6 |
| CSCC(=O)/C=C(\O)[C@@H]1CO1 | 37.1 |
| C=CCC(=S)OCCC(=O)O | 13.9 |
| C=C/C=C(/C(=O)CO)[S@@](C)=O | 51.6 |
| C=C[C@@H](S)OC/C=C/C(=O)O | 28.7 |
| CS(=O)(=O)CC(=C=O)C1CC1 | 50.5 |
| C#CCCOC(=O)C[S@@](C)=O | 57.7 |
| C=CCC(=O)SCCC(=O)O | 0.0 |
| CC#CCC(=O)OC[S@@](C)=O | 57.9 |
| COC(=O)[C@@H]1C[C@@H]2SC[C@@H]2O1 | 20.4 |
| C=CO[C@@H](/C=C\S)CC(=O)O | 25.3 |
| C=C(/C=C/[C@@H]1CO1)S(C)(=O)=O | 64.9 |

C10H16F2Si (±0.2 kcal/mol)

| isomer | ΔH relative to the lowest isomer listed (kcal/mol) |
| --- | --- |
| C[Si](C)(C)/C=C/C=C/C=C\C(F)F | 1.3 |
| C[Si](C)(C)/C=C/C=C\C=C\C(F)F | 2.0 |
| C[Si](C)(C)/C=C/C=C/C=C/C(F)F | 0.0 |
| C[Si](C)(C)/C=C/C=C\C=C/C(F)F | 3.1 |